**Geometry, calculated (isolated molecules, Å, at the energy minimum)**

C[Si](C)(C)n1c(N)nnc1C(F)F, C6H12F2N4Si:

25
C[Si](C)(C)n1c(N)nnc1C(F)F C6H12F2N4Si
C 1.310 -1.021 1.152
C -0.614 1.372 -1.876
H -1.669 -2.122 -0.308
H -2.314 -1.197 -1.664
F 0.571 -3.132 0.412
C 0.652 -2.304 1.488
H 0.170 1.070 -2.573
H 1.213 -2.802 2.274
H -1.442 1.863 1.247
H -1.938 0.236 1.730
N 2.457 -0.724 1.690
H 2.721 2.607 -0.028
C 1.879 0.885 0.385
C -1.411 -1.412 -1.088
H -2.855 1.112 0.501
N 0.858 -0.034 0.290
H -1.556 1.342 -2.427
Si -0.775 0.201 -0.437
H -0.446 2.401 -1.566
H 1.677 2.099 -1.213
F -0.630 -2.105 1.915
N 2.835 0.501 1.190
C -1.853 0.920 0.886
N 1.853 2.129 -0.221
H -0.693 -1.886 -1.758

Rotational constants (GHz): 0.830, 0.726, 0.480

C[Si](C)(C)n1c(O)nnc1/C(=N\O)C(=O)Nc1cncnc1, C11H15N7O3Si:

37
C[Si](C)(C)n1c(O)nnc1/C(=N\O)C(=O)Nc1cncnc1 C11H15N7O3Si
H 0.055 1.922 4.008
H -1.406 1.348 -2.468
C 0.800 -1.680 -0.374
H 0.847 0.356 4.138
N -0.950 2.307 -4.244
N -0.418 -1.241 1.841
O 2.315 -3.387 -0.361
N 0.847 -0.260 -2.303
H 1.205 2.232 1.633
N 0.328 -3.280 1.354
H -0.866 0.511 4.536
O -1.448 -1.796 3.875
C -0.735 -2.152 2.805
C 0.477 0.669 -3.279
C -0.085 0.849 3.860
H 1.701 0.708 0.923
O -0.915 -0.127 -0.852
H 0.506 1.717 0.097
H 1.686 -0.803 -2.459
C -2.223 1.136 1.704
C 1.336 0.859 -4.361
C -0.688 1.437 -3.266
H 2.258 0.292 -4.434
H -2.934 0.603 2.337
H -1.566 -2.594 4.403
Si -0.504 0.566 2.070
C -0.061 2.404 -5.226
N 1.079 1.719 -5.338
C 0.846 1.370 1.069
C 0.154 -0.608 -1.192
H -0.280 3.110 -6.015
N 1.771 -2.307 -0.955
N -0.307 -3.360 2.567
H -2.314 2.201 1.927
H -2.483 0.970 0.662
C 0.237 -2.042 0.924
H 1.734 -3.651 0.396

Rotational constants (GHz): 0.474, 0.160, 0.132